Bond dissociation enthalpies of CCCCCC (hexane), computed (gas phase, 298.15 K, from a machine-learned potential, ±1.8 kJ/mol)

bond: radicals formed | bond dissociation enthalpy (kJ/mol)
C-C: [CH2]C (ethyl radical) + [CH2]CCC | 369.5
C-C: [CH2]CC + [CH2]CC | 371.2
C-C: [CH3] (methyl radical) + [CH2]CCCC | 373.7
C-H: C[CH]CCCC + [H] (hydrogen atom) | 412.8
C-H: CC[CH]CCC + [H] (hydrogen atom) | 413.7
C-H: [CH2]CCCCC + [H] (hydrogen atom) | 424.0